## Computed enthalpies of isomers (isolated molecules, 298.15 K)

### C10H13N3O3S (±3 kJ/mol)

{"isomer": "CC(=O)Nc1cc(S(C)(=O)=O)nc(C2CC2)n1", "relative_enthalpy_kj_per_mol": 0}
{"isomer": "CC(=O)Nc1cc(S(=O)(=O)[C@H]2C[C@@H]2N)ccn1", "relative_enthalpy_kj_per_mol": 22}
{"isomer": "CS(=O)(=O)[C@H]1CCN[C@@H]1C(=O)c1ccncn1", "relative_enthalpy_kj_per_mol": 29}
{"isomer": "CS(=O)(=O)c1ccc(CCCc2c[nH]nn2)o1", "relative_enthalpy_kj_per_mol": 134}
{"isomer": "COC(=O)[C@H]1C[C@H](Sc2cnnnc2)CCO1", "relative_enthalpy_kj_per_mol": 179}

### C8H13NOSi (±0.9 kJ/mol)

{"isomer": "C#CCC(=O)/N=C\\[Si](C)(C)C", "relative_enthalpy_kj_per_mol": 0}
{"isomer": "C#CCC(=O)/N=C/[Si](C)(C)C", "relative_enthalpy_kj_per_mol": 1}